Relaxed molecules: calculated positions (bohr); atoms in the order of the SMILES, hydrogens last

## COCCC(=O)[C@@H](O)OC(C)=O

atom  x (bohr)  y (bohr)  z (bohr)
C1    1.262     1.678     6.798
O2    0.770     1.382     4.194
C3    -1.787    0.776     3.734
C4    -2.051    0.305     0.921
C5    -0.391    -1.894    0.198
O6    -0.788    -4.023    0.928
C7    2.052     -1.370    -1.268
O8    3.195     -3.595    -1.959
O9    1.684     0.233     -3.423
C10   -0.256    -0.389    -4.957
C11   -0.179    1.104     -7.357
O12   -1.829    -1.934    -4.398
H13   0.120     3.202     7.601
H14   3.250     2.146     6.996
H15   0.863     -0.069    7.828
H16   -3.015    2.328     4.335
H17   -2.317    -0.927    4.785
H18   -3.994    -0.198    0.467
H19   -1.526    1.999     -0.120
H20   3.285     -0.241    -0.062
H21   2.049     -4.925    -1.442
H22   -0.075    3.112     -6.925
H23   -1.846    0.694     -8.474
H24   1.518     0.602     -8.403

Double bonds: C5=O6, C10=O12

Angles: C1–O2–C3 112°, O2–C3–C4 107°, C3–C4–C5 109°, C4–C5–O6 122°, C4–C5–C7 119°, O6–C5–C7 118°, C5–C7–O8 111°, C5–C7–O9 113°, O8–C7–O9 111°, C7–O9–C10 116°, O9–C10–C11 111°, O9–C10–O12 123°, C11–C10–O12 126°

C7 [C@@H]: H20, O8, O9 clockwise seen from C5

## C[S@@](=O)[C@H](NC(N)=O)C(=O)O

atom  x (bohr)  y (bohr)  z (bohr)
C1    -2.940    1.744     2.736
S2    0.356     2.429     2.332
O3    1.582     2.034     4.859
C4    1.220     -0.433    0.549
N5    0.104     -0.434    -1.903
C6    1.490     0.651     -3.850
N7    0.598     0.092     -6.211
O8    3.333     1.953     -3.455
C9    0.445     -2.814    1.985
O10   -0.646    -4.509    0.928
O11   1.045     -2.871    4.407
H12   -3.803    1.577     0.878
H13   -3.744    3.340     3.749
H14   -3.166    0.018     3.832
H15   3.276     -0.287    0.466
H16   -0.840    -2.060    -2.262
H17   1.330     1.157     -7.600
H18   -1.216    -0.423    -6.413
H19   1.577     -1.164    4.969

Double bonds: S2=O3, C6=O8, C9=O10

Angles: C1–S2–O3 107°, C1–S2–C4 98°, O3–S2–C4 104°, S2–C4–N5 111°, S2–C4–C9 111°, N5–C4–C9 110°, C4–N5–C6 117°, N5–C6–N7 114°, N5–C6–O8 122°, N7–C6–O8 124°, C4–C9–O10 121°, C4–C9–O11 116°, O10–C9–O11 123°

C4 [C@H]: H15, N5, C9 anticlockwise seen from S2